Isomers, computed (isolated molecules, 298.15 K, ±0.012 eV):

C7H14ClOP:

isomer,enthalpy above the lowest of these (eV)
CO[C@H]1C[C@@H](P(C)C)[C@H]1Cl,0.168
CO[C@H]1C[C@H](P(C)C)[C@H]1Cl,0.116
CO[C@H]1C[C@H](P(C)C)[C@@H]1Cl,0.041
CO[C@H]1C[C@@H](P(C)C)[C@@H]1Cl,0.000

C13H15BrN2O6S2:

isomer,enthalpy above the lowest of these (eV)
CC(=O)N[C@]1(S(=O)(=O)c2ccccc2)[C@@H](S)OC[C@@H](Br)[C@H]1[N+](=O)[O-],0.185
CC(=O)N[C@]1(S(=O)(=O)c2ccccc2)[C@H](S)OC[C@H](Br)[C@@H]1[N+](=O)[O-],0.022
CC(=O)N[C@]1(S(=O)(=O)c2ccccc2)[C@@H](S)OC[C@H](Br)[C@H]1[N+](=O)[O-],0.000